# Bond dissociation enthalpy by substituent (calculated, gas phase, 298.15 K, from a machine-learned potential, ±2 kJ/mol)

substituent: molecule | product | bond dissociation enthalpy (kJ/mol)
cyclopropyl: COCNC(=O)OCC1CC1 | COCNC(=O)O[CH]C1CC1 + [H] | 403.1
mercapto: COCNC(=O)OCS | COCNC(=O)O[CH]S + [H] | 406.1
tert-butyl: COCNC(=O)OCC(C)(C)C | COCNC(=O)O[CH]C(C)(C)C + [H] | 406.2
isopropyl: COCNC(=O)OCC(C)C | COCNC(=O)O[CH]C(C)C + [H] | 412.1
methoxy: COCNC(=O)OCOC | CO[CH]OC(=O)NCOC + [H] | 414.3
H: COCNC(=O)OC | [CH2]OC(=O)NCOC + [H] | 415.4
hydroxymethyl: COCNC(=O)OCCO | COCNC(=O)O[CH]CO + [H] | 417.7
ethyl: CCCOC(=O)NCOC | CC[CH]OC(=O)NCOC + [H] | 422.0

methylsulfonyl: COC(CF)(CS(C)(=O)=O)OC | C[O] + CO[C](CF)CS(C)(=O)=O | 347.8
fluoro: COC(CF)(CF)OC | C[O] + CO[C](CF)CF | 357.7
carboxy: COC(CF)(CC(=O)O)OC | C[O] + CO[C](CF)CC(=O)O | 359.3
fluoromethyl: COC(CF)(CCF)OC | C[O] + CO[C](CF)CCF | 361.5
H: COC(C)(CF)OC | C[O] + CO[C](C)CF | 367.4
4-methylphenyl: COC(CF)(Cc1ccc(C)cc1)OC | C[O] + CO[C](CF)Cc1ccc(C)cc1 | 370.6

dihydroxyboryl: OB(O)COCc1ccc(C(F)(F)F)cc1 | [O]CB(O)O + [CH2]c1ccc(C(F)(F)F)cc1 | 296.6
trifluoromethoxy: FC(F)(F)OCOCc1ccc(C(F)(F)F)cc1 | [O]COC(F)(F)F + [CH2]c1ccc(C(F)(F)F)cc1 | 303.9
H: COCc1ccc(C(F)(F)F)cc1 | C[O] + [CH2]c1ccc(C(F)(F)F)cc1 | 304.3
tert-butyl: CC(C)(C)COCc1ccc(C(F)(F)F)cc1 | CC(C)(C)C[O] + [CH2]c1ccc(C(F)(F)F)cc1 | 304.4
methyl: CCOCc1ccc(C(F)(F)F)cc1 | CC[O] + [CH2]c1ccc(C(F)(F)F)cc1 | 305.6
trifluoromethyl: FC(F)(F)COCc1ccc(C(F)(F)F)cc1 | [O]CC(F)(F)F + [CH2]c1ccc(C(F)(F)F)cc1 | 307.1
cyanomethyl: N#CCCOCc1ccc(C(F)(F)F)cc1 | N#CCC[O] + [CH2]c1ccc(C(F)(F)F)cc1 | 309.7